Calculated bonds broken and formed (gas phase, 298.15 K, bond dissociation enthalpies in kJ/mol, from a machine-learned potential, ±1.8 kJ/mol)

CC(C)C#[N+][O-] + hydrogen chloride, Cl -> chloromethane, CCl + CCC#[N+][O-]
Broken: C-C in CC(C)C#[N+][O-] 318.6, Cl-H in hydrogen chloride, Cl 431.1
Formed: C-Cl in chloromethane, CCl 349.7, C-H in CCC#[N+][O-] 363.0
ΔH = 749.7 - 712.7 = 37.0 kJ/mol